Calculated geometry (isolated molecules, Å, at the energy minimum)

34
C12H15N5OS
N -0.753 0.171 -1.409
H -0.577 -0.574 1.096
C 1.491 -0.289 0.584
S 0.369 -2.754 1.121
C -3.175 4.103 -1.746
H 2.277 -0.819 0.043
H 2.824 0.510 2.074
O -2.573 0.412 -0.070
H 1.359 0.688 0.111
C 2.156 -1.399 2.776
H 1.426 -1.208 -2.103
H -0.206 0.630 -2.120
C -1.359 3.786 -3.008
N -2.360 4.597 -2.679
C 1.914 -0.089 2.036
C 0.526 -1.805 -1.952
N -3.061 2.918 -1.152
C 0.907 -2.283 2.796
H -4.007 4.724 -1.443
H 1.140 0.482 2.558
H 0.081 -1.755 3.278
N -1.137 2.580 -2.490
C -0.399 -1.156 -0.937
C -1.824 0.834 -0.928
H 0.832 -2.794 -1.618
H -1.326 -1.728 -0.861
C -2.022 2.200 -1.566
N 1.376 -4.482 4.136
H -0.665 4.136 -3.760
H 0.016 -1.907 -2.909
H 2.450 -1.196 3.808
C 1.151 -3.515 3.543
H 2.966 -1.958 2.305
C 0.185 -1.062 0.483

Structure: C[C@H](NC(=O)c1ncncn1)[C@@H]1CCC[C@H](C#N)S1

20
C8H8N2O2
C -0.994 -0.403 -2.383
H 1.497 1.979 1.048
H -0.858 0.060 2.676
C -0.853 -1.016 2.501
C 2.200 2.025 0.227
O -2.561 -1.998 1.149
H 2.286 1.588 -1.940
H -2.494 -1.567 -1.333
C -1.594 -0.975 -1.275
N 0.129 0.316 -2.299
C -1.559 -1.320 1.215
H 0.192 -1.311 2.435
C 0.641 0.468 -1.077
H 2.816 2.911 0.147
C 1.893 1.263 -0.986
H -1.354 -1.534 3.312
O 2.865 0.798 -0.051
N 0.135 -0.018 0.059
H -1.413 -0.522 -3.374
C -0.976 -0.743 -0.052

Structure: CC(=O)c1ccnc([C@H]2CO2)n1

37
C12H18N2O4S
C 4.219 0.449 1.886
H 3.590 -1.335 3.091
C -2.315 1.137 -3.049
O 3.218 0.733 2.890
H 0.560 1.133 1.856
C -0.541 -0.323 0.700
H -3.637 0.534 -4.597
S -0.449 2.566 -0.578
C -0.458 0.989 -1.488
H -0.699 -2.243 1.724
C -3.611 0.520 -3.512
O 2.280 -0.942 1.517
H 0.734 -1.521 -2.005
H 0.166 1.208 -2.357
H -1.989 -0.396 -1.742
H -0.095 -3.306 -0.278
N 0.108 -1.425 -1.216
C -0.476 0.866 1.640
C 0.179 -0.091 -0.624
O 1.135 -1.663 3.318
C 0.045 -1.675 1.173
H -0.962 0.624 2.588
N -1.764 0.569 -1.932
H -3.747 -0.497 -3.149
C 3.311 -0.566 2.386
H -1.594 -0.514 0.470
O -1.814 2.099 -3.599
H -1.145 2.931 1.620
H 5.240 0.484 2.238
C -1.189 2.045 0.989
H -2.241 1.807 0.820
C 0.455 -2.376 -0.144
H 1.204 0.232 -0.415
C 1.179 -1.459 2.137
H -4.433 1.132 -3.144
H 1.521 -2.608 -0.130
H 4.014 0.882 0.917

Structure: CC(=O)N[C@H]1SCC[C@H]2[C@H]1NC[C@H]2C(=O)O[C@H]1CO1

37
C12H18N2O4S
N 1.494 -1.707 0.322
O -3.612 0.698 -2.658
H 4.045 3.142 -0.423
C -0.327 -0.300 0.391
H 2.449 -0.113 2.505
H 5.393 2.063 -0.071
H 0.398 -1.324 2.126
C -3.553 -0.683 -2.454
H -5.090 0.212 -1.196
H -1.551 -2.070 0.471
C -1.322 0.554 1.149
H 0.272 -3.454 0.112
H 2.332 0.485 -0.189
H -1.748 -0.014 1.979
O 3.989 1.807 2.095
H -0.229 2.392 0.848
H -3.351 -1.288 -3.325
C 4.324 2.103 -0.259
C -0.837 -1.620 -0.219
C 1.726 0.292 1.793
O -2.850 -1.085 -1.313
H -5.597 -0.043 -2.952
H -1.294 2.426 2.250
C 3.597 1.600 0.963
H 4.081 1.535 -1.154
C 0.822 -0.808 1.254
N 2.429 0.932 0.709
H 0.690 -2.633 -1.401
H 2.154 -2.314 0.789
C 0.434 -2.480 -0.355
O -1.020 -1.334 -2.608
S 0.741 1.430 2.818
C -0.615 1.796 1.677
C -1.532 -1.358 -1.523
H 0.104 0.296 -0.420
C -4.804 0.008 -2.219
H -2.141 0.853 0.490

Structure: CC(=O)N[C@H]1SCC[C@H]2[C@H]1NC[C@@H]2C(=O)O[C@H]1CO1

23
C10H9FN2O
C -0.335 0.535 0.898
C -0.438 3.352 3.212
H -1.241 3.387 3.944
C 0.480 -2.211 -2.262
C 0.937 -0.135 -1.116
C -0.774 -1.602 -0.288
H 0.526 3.387 3.717
N -1.459 1.225 2.702
H 1.979 -0.794 -2.866
C -0.510 -2.490 -1.317
O -1.313 0.207 1.767
C 0.187 1.746 1.240
C -0.055 -0.410 -0.173
H 0.968 2.299 0.754
H -1.547 -1.829 0.432
C 1.204 -1.020 -2.145
F -0.521 4.475 2.403
H 1.506 0.783 -1.048
N 0.783 -3.126 -3.263
H -1.075 -3.410 -1.393
C -0.563 2.124 2.381
H 0.038 -3.759 -3.500
H 1.222 -2.736 -4.080

Structure: Nc1ccc(-c2cc(CF)no2)cc1

27
C11H15N
C -3.132 -1.942 -1.062
H 3.162 1.456 2.933
H -3.400 -1.609 1.117
C -1.093 -0.706 -0.073
H 1.910 -1.159 -1.453
C 2.751 1.491 1.934
H 1.241 1.587 -1.616
C -2.474 -0.653 -0.652
H -0.901 0.181 0.535
H -4.572 -0.684 0.077
C 2.290 0.322 1.333
H -2.583 -2.857 -0.887
H 3.027 3.608 1.718
H 2.072 3.670 -0.565
H -0.312 -1.521 -1.751
H 1.335 -1.741 0.111
H -1.020 -1.576 0.601
C 2.135 2.733 -0.031
H -3.754 -1.945 -1.944
N -0.092 -0.752 -1.130
C -3.622 -1.191 0.147
C 1.260 -0.915 -0.612
C 1.752 0.347 0.050
C 1.676 1.566 -0.627
C 2.674 2.699 1.253
H 2.343 -0.617 1.869
H -2.674 0.207 -1.276

Structure: c1ccc(CNCC2CC2)cc1